# Dissociation curves, computed (isolated molecules, molecules kept rigid in the shapes that they have in contact, zero with the same shapes far apart, from a machine-learned potential, ±0.1 kcal/mol)

## [SH-] and CS(C)=O, S···H

distance (Å)  interaction energy (kcal/mol)
2.22          -15.6
2.42          -17.8
2.62          -18.3
2.82          -18.0
3.02          -17.1
3.32          -15.4
3.62          -13.6
4.12          -10.9
4.62          -8.7
5.62          -5.9
6.62          -4.1
8.62          -2.4

## Clc1ccon1 and C#N, N···H

distance (Å)  interaction energy (kcal/mol)
1.78          -2.7
1.98          -4.8
2.18          -5.3
2.38          -5.1
2.58          -4.5
2.88          -3.6
3.18          -2.9
3.68          -2.0
4.18          -1.4
5.18          -0.8
6.18          -0.5
8.18          -0.2

## C/C(CO)=N/O and CC, C···C

distance (Å)  interaction energy (kcal/mol)
3.18          -1.0
3.38          -2.2
3.58          -2.4
3.78          -2.3
3.98          -2.0
4.28          -1.5
4.58          -1.1
5.08          -0.6
5.58          -0.3
6.58          -0.1
7.58          -0.1
9.58          0.0

## C and c1ccsc1, C···S

distance (Å)  interaction energy (kcal/mol)
3.42          -0.6
3.62          -1.3
3.82          -1.4
4.02          -1.3
4.22          -1.2
4.52          -0.9
4.82          -0.6
5.32          -0.3
5.82          -0.2
6.82          -0.1
7.82          0.0
9.82          0.0

## OC[P@@H]CCF and CF, H···F

distance (Å)  interaction energy (kcal/mol)
1.52          -1.9
1.72          -5.3
1.92          -6.0
2.12          -5.7
2.32          -4.9
2.62          -3.8
2.92          -2.8
3.42          -1.8
3.92          -1.1
4.92          -0.5
5.92          -0.3
7.92          -0.1

## N#C[C@@H](N)CBr and COC, H···O

distance (Å)  interaction energy (kcal/mol)
1.68          -4.2
1.88          -7.2
2.08          -7.9
2.28          -7.6
2.48          -6.7
2.78          -5.4
3.08          -4.1
3.58          -2.6
4.08          -1.7
5.08          -0.7
6.08          -0.3
8.08          -0.1